# Computed electron affinities of radicals (isolated molecules, 298.15 K, from a machine-learned potential, ±2 kJ/mol)

radical: anion; electron affinity (kJ/mol)
- CC1([NH])COSC1: CC1([NH-])COSC1; 141.1
- O=Cc1ccccc1[S]: O=Cc1ccccc1[S-]; 276.6
- C=C(C)COCB([O])O: C=C(C)COCB([O-])O; 310.1